Electron affinities of radicals (computed, isolated molecules, 298.15 K, ±0.6 kcal/mol)

| radical | anion | electron affinity (kcal/mol) |
| --- | --- | --- |
| [CH2]S(=O)(=O)c1ccc2ccc(C=O)nc2c1 | [CH2-]S(=O)(=O)c1ccc2ccc(C=O)nc2c1 | 63.2 |